# Calculated bond dissociation enthalpy by substituent (isolated molecules, 298.15 K, ±2 kJ/mol)

| substituent | molecule | product | bond dissociation enthalpy (kJ/mol) |
| --- | --- | --- | --- |
| phenyl | CSc1ccc(-c2ccccc2)cc1 | CSc1[c]cc(-c2ccccc2)cc1 + [H] | 465 |
| H | methylthiobenzene (CSc1ccccc1) | CSc1[c]cccc1 + [H] | 465 |
| isopropyl | CSc1ccc(C(C)C)cc1 | CSc1[c]cc(C(C)C)cc1 + [H] | 465 |
| methyl | CSc1ccc(C)cc1 | CSc1[c]cc(C)cc1 + [H] | 466 |
| chloro | CSc1ccc(Cl)cc1 | CSc1[c]cc(Cl)cc1 + [H] | 466 |
| aminomethyl | CSc1ccc(CN)cc1 | CSc1[c]cc(CN)cc1 + [H] | 468 |
| methylthio | CSc1ccc(SC)cc1 | CSc1[c]cc(SC)cc1 + [H] | 468 |
| benzyl | CSc1ccc(Cc2ccccc2)cc1 | CSc1[c]cc(Cc2ccccc2)cc1 + [H] | 469 |
| oxiranyl | CSc1ccc(C2CO2)cc1 | CSc1[c]cc(C2CO2)cc1 + [H] | 469 |
| ethynyl | C#Cc1ccc(SC)cc1 | C#Cc1c[c]c(SC)cc1 + [H] | 470 |
| methoxycarbonyl | COC(=O)c1ccc(SC)cc1 | COC(=O)c1c[c]c(SC)cc1 + [H] | 470 |
| methylsulfonyl | CSc1ccc(S(C)(=O)=O)cc1 | CSc1[c]cc(S(C)(=O)=O)cc1 + [H] | 471 |
| cyano | CSc1ccc(C#N)cc1 | CSc1[c]cc(C#N)cc1 + [H] | 472 |
| nitro | CSc1ccc([N+](=O)[O-])cc1 | CSc1[c]cc([N+](=O)[O-])cc1 + [H] | 472 |
| 4-aminophenyl | CSc1ccc(-c2ccc(N)cc2)cc1 | CSc1[c]cc(-c2ccc(N)cc2)cc1 + [H] | 473 |